Calculated electron affinities of radicals (isolated molecules, 298.15 K, ±3 kJ/mol)

radical: anion; electron affinity (kJ/mol)
CCOC[N]c1ccc2c(NC(=O)c3ccccn3)[nH]cc2c1: CCOC[N-]c1ccc2c(NC(=O)c3ccccn3)[nH]cc2c1; 162
CCOCNc1ccc2c(c1)=C[N]C=2NC(=O)c1ccccn1: CCOCNc1ccc2c(NC(=O)c3ccccn3)[n-]cc2c1; 184
CCOCNc1ccc2c([N]C(=O)c3ccccn3)[nH]cc2c1: CCOCNc1ccc2c([N-]C(=O)c3ccccn3)[nH]cc2c1; 218
CCOCCCC1=N[N]C(Cl)=C1OCOc1nnco1: CCOCCCc1n[n-]c(Cl)c1OCOc1nnco1; 328